**Bond strengths (calculated, isolated molecules, 298.15 K, ±2 kJ/mol)**

**CP(C)c1ccc(OC(F)(F)F)s1**

| bond | radicals formed | bond dissociation enthalpy (kJ/mol) |
| --- | --- | --- |
| C-O | CP(C)c1ccc([O])s1 + F[C](F)F | 271 |
| C-P | [CH3] + C[P]c1ccc(OC(F)(F)F)s1 | 292 |
| C-P | C[P]C + FC(F)(F)Oc1cc[c]s1 | 391 |
| C-H | [CH2]P(C)c1ccc(OC(F)(F)F)s1 + [H] | 408 |
| C-O | CP(C)c1cc[c]s1 + [O]C(F)(F)F | 457 |
| C-H | CP(C)c1[c]cc(OC(F)(F)F)s1 + [H] | 483 |
| C-H | CP(C)c1c[c]c(OC(F)(F)F)s1 + [H] | 491 |
| C-F | CP(C)c1ccc(O[C](F)F)s1 + [F] | 536 |

**CP(C)c1ccc(S(C)(=O)=O)s1**

| bond | radicals formed | bond dissociation enthalpy (kJ/mol) |
| --- | --- | --- |
| C-P | [CH3] + C[P]c1ccc(S(C)(=O)=O)s1 | 291 |
| C-S | CP(C)c1ccc([S](=O)=O)s1 + [CH3] | 303 |
| C-S | CP(C)c1cc[c]s1 + C[S](=O)=O | 356 |
| C-P | C[P]C + CS(=O)(=O)c1cc[c]s1 | 389 |
| C-H | [CH2]P(C)c1ccc(S(C)(=O)=O)s1 + [H] | 409 |
| C-H | [CH2]S(=O)(=O)c1ccc(P(C)C)s1 + [H] | 435 |
| C-H | CP(C)c1[c]cc(S(C)(=O)=O)s1 + [H] | 484 |
| C-H | CP(C)c1c[c]c(S(C)(=O)=O)s1 + [H] | 490 |

**CS(=O)(=O)c1ccc(-c2ccc(F)cc2)s1**

| bond | radicals formed | bond dissociation enthalpy (kJ/mol) |
| --- | --- | --- |
| C-S | [CH3] + O=[S](=O)c1ccc(-c2ccc(F)cc2)s1 | 303 |
| C-S | C[S](=O)=O + Fc1ccc(-c2cc[c]s2)cc1 | 362 |
| C-H | [CH2]S(=O)(=O)c1ccc(-c2ccc(F)cc2)s1 + [H] | 434 |
| C-H | CS(=O)(=O)c1ccc(-c2[c]cc(F)cc2)s1 + [H] | 474 |
| C-H | CS(=O)(=O)c1ccc(-c2c[c]c(F)cc2)s1 + [H] | 483 |
| C-H | CS(=O)(=O)c1c[c]c(-c2ccc(F)cc2)s1 + [H] | 483 |
| C-H | CS(=O)(=O)c1[c]cc(-c2ccc(F)cc2)s1 + [H] | 491 |
| C-C | CS(=O)(=O)c1cc[c]s1 + Fc1cc[c]cc1 | 519 |
| C-F | CS(=O)(=O)c1ccc(-c2cc[c]cc2)s1 + [F] | 530 |

**CS(=O)(=O)c1ccc(-c2ccco2)s1**

| bond | radicals formed | bond dissociation enthalpy (kJ/mol) |
| --- | --- | --- |
| C-S | [CH3] + O=[S](=O)c1ccc(-c2ccco2)s1 | 303 |
| C-S | C[S](=O)=O + [c]1ccc(-c2ccco2)s1 | 362 |
| C-H | [CH2]S(=O)(=O)c1ccc(-c2ccco2)s1 + [H] | 434 |
| C-H | CS(=O)(=O)c1c[c]c(-c2ccco2)s1 + [H] | 487 |
| C-H | CS(=O)(=O)c1[c]cc(-c2ccco2)s1 + [H] | 491 |
| C-H | CS(=O)(=O)c1ccc(-c2[c]cco2)s1 + [H] | 504 |
| C-H | CS(=O)(=O)c1ccc(-c2cc[c]o2)s1 + [H] | 504 |
| C-H | CS(=O)(=O)c1ccc(-c2c[c]co2)s1 + [H] | 504 |
| C-C | CS(=O)(=O)c1cc[c]s1 + [c]1ccco1 | 552 |

**CS(=O)(=O)c1ccc(Br)s1**

| bond | radicals formed | bond dissociation enthalpy (kJ/mol) |
| --- | --- | --- |
| C-S | [CH3] + O=[S](=O)c1ccc(Br)s1 | 305 |
| C-Br | CS(=O)(=O)c1cc[c]s1 + [Br] | 347 |
| C-S | C[S](=O)=O + Brc1cc[c]s1 | 359 |
| C-H | [CH2]S(=O)(=O)c1ccc(Br)s1 + [H] | 435 |
| C-H | CS(=O)(=O)c1[c]cc(Br)s1 + [H] | 490 |
| C-H | CS(=O)(=O)c1c[c]c(Br)s1 + [H] | 491 |

**CS(=O)(=O)c1ccc(C#N)s1**

| bond | radicals formed | bond dissociation enthalpy (kJ/mol) |
| --- | --- | --- |
| C-S | [CH3] + N#Cc1ccc([S](=O)=O)s1 | 307 |
| C-S | C[S](=O)=O + N#Cc1cc[c]s1 | 353 |
| C-H | [CH2]S(=O)(=O)c1ccc(C#N)s1 + [H] | 435 |
| C-H | CS(=O)(=O)c1c[c]c(C#N)s1 + [H] | 492 |
| C-H | CS(=O)(=O)c1[c]cc(C#N)s1 + [H] | 494 |
| C-C | CS(=O)(=O)c1cc[c]s1 + [C]#N | 564 |